## Enthalpies of homolysis (calculated, isolated molecules, 298.15 K, machine-learned potential, ±0.5 kcal/mol)

### CC1CC(F)OC1=O

| bond | radicals formed | enthalpy of homolysis (kcal/mol) |
| --- | --- | --- |
| C-C | [CH3] + O=C1[CH]CC(F)O1 | 85.9 |
| C-H | C[C]1CC(F)OC1=O + [H] | 91.2 |
| C-H | CC1[CH]C(F)OC1=O + [H] | 101.5 |
| C-H | CC1C[C](F)OC1=O + [H] | 101.9 |
| C-H | [CH2]C1CC(F)OC1=O + [H] | 102.5 |
| C-F | CC1C[CH]OC1=O + [F] | 117.9 |

### C=CC(C#CC)OC=N

| bond | radicals formed | enthalpy of homolysis (kcal/mol) |
| --- | --- | --- |
| C-O | C=C[CH]C#CC + N=C[O] | 57.2 |
| C-H | C=C[C](C#CC)OC=N + [H] | 77.4 |
| C-C | [CH]=C + CC#C[CH]OC=N | 87.4 |
| C-H | [CH2]C#CC(C=C)OC=N + [H] | 91.3 |
| C-O | C=CC([O])C#CC + [CH]=N | 98.7 |
| N-H | C=CC(C#CC)OC=[N] + [H] | 98.8 |
| C-H | C=CC(C#CC)O[C]=N + [H] | 100.7 |
| C-C | C=C[CH]OC=N + [C]#CC | 105.1 |
| C-H | C=[C]C(C#CC)OC=N + [H] | 110.5 |
| C-H | [CH]=CC(C#CC)OC=N + [H] | 112.1 |
| C-C | [C]#CC(C=C)OC=N + [CH3] | 126.2 |